Enthalpies of isomers, calculated (isolated molecules, 298.15 K)

C14H24O (±0.2 kcal/mol):

isomer: enthalpy above the lowest of these (kcal/mol)
- C1CC[C@@H]2CC[C@H]3CCO[C@H]3CC[C@@H]2C1: 3.7
- C1CC[C@H]2CC[C@@H]3OCC[C@@H]3CC[C@@H]2C1: 2.9
- C1CC[C@@H]2CC[C@H]3CCO[C@@H]3CC[C@@H]2C1: 0.9
- C1CC[C@H]2CC[C@@H]3OCC[C@H]3CC[C@@H]2C1: 0.0

C12H11NO4S (±0.3 kcal/mol):

- CS(=O)(=O)[C@H]1C(=O)OC[C@H]1c1ccc(C#N)cc1: 3.0
- CS(=O)(=O)[C@H]1C(=O)OC[C@@H]1c1ccc(C#N)cc1: 0.0

C5H9FO (±0.17 kcal/mol):

- OCC[C@H]1C[C@H]1F: 0.2
- OCC[C@H]1C[C@@H]1F: 0.0

C18H33N3O (±0.3 kcal/mol):

- O=C(NC1CCCCC1)N[C@H]1CCC[C@@H]2CNCC[C@@H]2CC1: 7.1
- O=C(NC1CCCCC1)N[C@H]1CCC[C@H]2CNCC[C@@H]2CC1: 6.4
- O=C(NC1CCCCC1)N[C@H]1CCC[C@H]2CNCC[C@H]2CC1: 1.4
- O=C(NC1CCCCC1)N[C@H]1CCC[C@@H]2CNCC[C@H]2CC1: 0.0

C14H19NO3 (±0.3 kcal/mol):

- CO[C@H]1CCC[C@H]1Oc1cccc(/C(C)=N\O)c1: 5.2
- CO[C@H]1CCC[C@H]1Oc1cccc(/C(C)=N/O)c1: 2.5
- CO[C@H]1CCC[C@@H]1Oc1cccc(/C(C)=N\O)c1: 2.4
- CO[C@H]1CCC[C@@H]1Oc1cccc(/C(C)=N/O)c1: 0.0

C9H8BrN3O (±0.6 kcal/mol):

- BrC[C@H](c1cccnc1)c1cnno1: 72.2
- CC(=O)Nc1ccc2nc(Br)[nH]c2c1: 9.7
- CC(=O)Nc1nc2ccc(Br)cc2[nH]1: 0.0